Relaxed molecules, calculated positions (bohr). Atoms in the order of the SMILES, hydrogens last

C=CO[C@H](/C=C/c1ccc(F)cc1)C1CCC1

atom	x (bohr)	y (bohr)	z (bohr)
C1	3.761	-1.988	5.021
C2	4.483	0.406	4.711
O3	3.278	2.288	3.462
C4	0.886	1.713	2.349
C5	1.186	0.197	-0.020
C6	-0.282	-1.776	-0.597
C7	-0.222	-3.277	-2.926
C8	-1.855	-5.335	-3.158
C9	-1.871	-6.843	-5.308
C10	-0.219	-6.260	-7.241
F11	-0.207	-7.698	-9.330
C12	1.430	-4.232	-7.096
C13	1.416	-2.748	-4.937
C14	-0.349	4.234	1.822
C15	-1.079	5.909	4.095
C16	-3.529	6.611	2.670
C17	-3.154	4.230	1.023
H18	4.965	-3.216	6.114
H19	2.066	-2.773	4.209
H20	6.227	1.108	5.511
H21	-0.267	0.672	3.720
H22	2.630	0.873	-1.309
H23	-1.677	-2.375	0.785
H24	-3.136	-5.770	-1.623
H25	-3.131	-8.438	-5.493
H26	2.689	-3.839	-8.654
H27	2.701	-1.164	-4.820
H28	0.799	5.291	0.475
H29	0.209	7.416	4.629
H30	-1.476	4.745	5.749
H31	-3.282	8.328	1.565
H32	-5.266	6.758	3.760
H33	-4.136	2.605	1.826
H34	-3.589	4.345	-0.983

Double bonds: C1=C2, C5=C6
Aromatic bonds: C7:C8, C7:C13, C8:C9, C9:C10, C10:C12, C12:C13

Angles: C1–C2–O3 129°, C2–O3–C4 117°, O3–C4–C5 111°, O3–C4–C14 106°, C5–C4–C14 111°, C4–C5–C6 123°, C5–C6–C7 127°, C6–C7–C8 119°, C6–C7–C13 123°, C8–C7–C13 118°, C7–C8–C9 122°, C8–C9–C10 118°, C9–C10–F11 119°, C9–C10–C12 122°, F11–C10–C12 119°, C10–C12–C13 119°, C7–C13–C12 121°, C4–C14–C15 118°, C4–C14–C17 118°, C15–C14–C17 88°, C14–C15–C16 88°, C15–C16–C17 88°, C14–C17–C16 88°

CC(C)(C)/C=C/[C@H](C=O)CCl

atom	x (bohr)	y (bohr)	z (bohr)
C1	-1.779	-4.624	1.501
C2	0.468	-2.867	1.011
C3	1.768	-3.629	-1.440
C4	2.340	-3.096	3.209
C5	-0.487	-0.188	0.952
C6	-0.215	1.474	-0.922
C7	-1.211	4.132	-0.831
C8	-3.324	4.366	-2.752
O9	-3.268	5.756	-4.558
C10	0.804	6.105	-1.350
Cl11	3.112	6.123	1.108
H12	-2.740	-4.122	3.252
H13	-3.147	-4.515	-0.038
H14	-1.136	-6.576	1.658
H15	2.414	-5.580	-1.306
H16	3.412	-2.443	-1.818
H17	0.482	-3.493	-3.045
H18	3.010	-5.037	3.376
H19	3.963	-1.864	2.915
H20	1.449	-2.568	4.992
H21	-1.458	0.422	2.658
H22	0.767	0.952	-2.644
H23	-2.051	4.458	1.031
H24	-4.957	3.112	-2.407
H25	1.786	5.717	-3.109
H26	-0.004	7.986	-1.444

Double bonds: C5=C6, C8=O9

Angles: C1–C2–C3 110°, C1–C2–C4 109°, C1–C2–C5 108°, C3–C2–C4 109°, C3–C2–C5 113°, C4–C2–C5 108°, C2–C5–C6 127°, C5–C6–C7 124°, C6–C7–C8 108°, C6–C7–C10 113°, C8–C7–C10 110°, C7–C8–O9 124°, C7–C10–Cl11 111°

N#Cc1ccc(/C(O)=C/C(=O)CCCO)cc1

atom	x (bohr)	y (bohr)	z (bohr)
N1	8.972	7.223	7.725
C2	7.770	5.931	6.431
C3	6.270	4.333	4.838
C4	7.204	3.537	2.505
C5	5.746	1.985	0.981
C6	3.337	1.231	1.757
C7	1.818	-0.393	0.077
O8	3.155	-1.553	-1.698
C9	-0.736	-0.677	0.271
C10	-2.102	-2.281	-1.461
O11	-1.007	-3.446	-3.179
C12	-4.915	-2.553	-1.059
C13	-6.286	-3.947	-3.165
C14	-6.876	-2.252	-5.408
O15	-4.743	-0.893	-6.284
C16	2.424	2.025	4.103
C17	3.873	3.565	5.641
H18	9.062	4.135	1.904
H19	6.455	1.352	-0.821
H20	1.915	-2.542	-2.703
H21	-1.774	0.352	1.690
H22	-5.705	-0.666	-0.778
H23	-5.136	-3.543	0.743
H24	-5.138	-5.545	-3.779
H25	-8.063	-4.711	-2.451
H26	-7.704	-3.379	-6.931
H27	-8.258	-0.823	-4.865
H28	-3.329	-2.032	-6.304
H29	0.592	1.405	4.757
H30	3.177	4.167	7.462

Double bonds: C7=C9, C10=O11
Triple bond: N1#C2
Aromatic bonds: C3:C4, C3:C17, C4:C5, C5:C6, C6:C16, C16:C17

Angles: N1–C2–C3 180°, C2–C3–C4 120°, C2–C3–C17 120°, C4–C3–C17 120°, C3–C4–C5 120°, C4–C5–C6 120°, C5–C6–C7 119°, C5–C6–C16 119°, C7–C6–C16 122°, C6–C7–O8 114°, C6–C7–C9 124°, O8–C7–C9 122°, C7–C9–C10 121°, C9–C10–O11 122°, C9–C10–C12 117°, O11–C10–C12 121°, C10–C12–C13 114°, C12–C13–C14 113°, C13–C14–O15 113°, C6–C16–C17 121°, C3–C17–C16 120°

C=CO[C@H](/C=C\c1ccc(C#N)cc1)[N+](=O)[O-]

atom	x (bohr)	y (bohr)	z (bohr)
C1	-4.057	-4.621	-3.551
C2	-2.711	-6.088	-2.021
O3	-1.616	-5.423	0.234
C4	-1.817	-2.923	0.937
C5	-0.177	-2.513	3.185
C6	1.495	-0.641	3.483
C7	2.045	1.465	1.754
C8	4.573	2.162	1.394
C9	5.215	4.105	-0.234
C10	3.312	5.418	-1.508
C11	3.959	7.441	-3.193
N12	4.481	9.069	-4.558
C13	0.784	4.786	-1.123
C14	0.155	2.826	0.505
N15	-4.568	-2.356	1.724
O16	-5.311	-0.203	1.319
O17	-5.751	-4.031	2.738
H18	-4.774	-5.441	-5.271
H19	-4.503	-2.666	-3.178
H20	-2.327	-8.049	-2.413
H21	-1.454	-1.625	-0.616
H22	-0.344	-3.968	4.611
H23	2.667	-0.716	5.163
H24	6.044	1.147	2.387
H25	7.168	4.620	-0.523
H26	-0.681	5.839	-2.078
H27	-1.811	2.391	0.840

Double bonds: C1=C2, C5=C6, N15=O16
Triple bond: C11#N12
Aromatic bonds: C7:C8, C7:C14, C8:C9, C9:C10, C10:C13, C13:C14

Angles: C1–C2–O3 127°, C2–O3–C4 117°, O3–C4–C5 108°, O3–C4–N15 109°, C5–C4–N15 108°, C4–C5–C6 126°, C5–C6–C7 128°, C6–C7–C8 118°, C6–C7–C14 123°, C8–C7–C14 119°, C7–C8–C9 121°, C8–C9–C10 120°, C9–C10–C11 120°, C9–C10–C13 120°, C11–C10–C13 120°, C10–C11–N12 180°, C10–C13–C14 120°, C7–C14–C13 120°, C4–N15–O16 116°, C4–N15–O17 118°, O16–N15–O17 126°